Computed enthalpies of isomers of C10H8ClFO (gas phase, 298.15 K, ±0.2 kcal/mol)

isomer	ΔH relative to the lowest isomer listed (kcal/mol)
O=C(/C=C\Cl)Cc1ccc(F)cc1	3.0
O=C(/C=C/Cl)Cc1ccc(F)cc1	0.0